Conformers (computed, gas phase, atoms numbered as in the SMILES, hydrogens last, ±0.4 kJ/mol)

CC(=O)/C=C/[C@@H](C=O)c1ccccc1:

conformer: shape | ΔE (kJ/mol)
- 1: C1-C2-C4-C5 -1°; C4-C5-C6-C7 -137°; C5-C6-C7-O8 0°; C5-C6-C9-C10 -72° | 0.0
- 2: C1-C2-C4-C5 0°; C4-C5-C6-C7 124°; C5-C6-C7-O8 10°; C5-C6-C9-C10 107° | 0.5
- 3: C1-C2-C4-C5 175°; C4-C5-C6-C7 123°; C5-C6-C7-O8 8°; C5-C6-C9-C10 112° | 5.9
- 4: C1-C2-C4-C5 0°; C4-C5-C6-C7 115°; C5-C6-C7-O8 -117°; C5-C6-C9-C10 126° | 7.0

COC(=O)c1ccc2cc(C#N)oc2c1:

- 1: C1-O2-C3-O4 0°; O2-C3-C5-C6 179° | 0.0
- 2: C1-O2-C3-O4 0°; O2-C3-C5-C6 0° | 0.7
- 3: C1-O2-C3-O4 0°; O2-C3-C5-C6 -1° | 5.5

COC(CC#N)OC:

- 1: C1-O2-C3-C4 169°; O2-C3-C4-C5 -69°; O2-C3-O7-C8 -59° | 0.0
- 2: C1-O2-C3-C4 -176°; O2-C3-C4-C5 178°; O2-C3-O7-C8 -131° | 1.0
- 3: C1-O2-C3-C4 -63°; O2-C3-C4-C5 79°; O2-C3-O7-C8 62° | 3.3
- 4: C1-O2-C3-C4 82°; O2-C3-C4-C5 56°; O2-C3-O7-C8 63° | 8.7
- 5: C1-O2-C3-C4 -63°; O2-C3-C4-C5 84°; O2-C3-O7-C8 168° | 17.6

CN(C)/C=C/C=C\B(O)O:

- 1: C1-N2-C4-C5 152°; C4-C5-C6-C7 -180°; C6-C7-B8-O9 -179°; C7-B8-O9-H21 0°; C7-B8-O10-H22 180° | 0.0
- 2: C1-N2-C4-C5 9°; C4-C5-C6-C7 177°; C6-C7-B8-O9 147°; C7-B8-O9-H21 -4°; C7-B8-O10-H22 -6° | 11.8
- 3: C1-N2-C4-C5 9°; C4-C5-C6-C7 -175°; C6-C7-B8-O9 33°; C7-B8-O9-H21 5°; C7-B8-O10-H22 5° | 11.8
- 4: C1-N2-C4-C5 -9°; C4-C5-C6-C7 179°; C6-C7-B8-O9 179°; C7-B8-O9-H21 -180°; C7-B8-O10-H22 180° | 13.5